Vibrations of CS(=O)(=O)[C@H]1C(=O)OC[C@@H]1C(=O)O, C6H8O6S, computed (gas phase, harmonic)

Vibrational wavenumbers, cm⁻¹: 41, 50, 59, 124, 137, 162, 187, 219, 251, 274, 297, 355, 404, 490, 508, 542, 584, 616, 635, 687, 703, 774, 801, 842, 873, 905, 978, 989, 993, 1047, 1081, 1117, 1172, 1176, 1204, 1213, 1245, 1259, 1290, 1327, 1360, 1377, 1412, 1424, 1456, 1464, 1530, 1820, 1844, 3064, 3092, 3102, 3127, 3169, 3171, 3185, 3770
Zero-point energy: 95.7 kcal/mol
Entropy at 298.15 K (vibrations below 60 cm^-1 counted as 60): 467.1 J/(mol K)
Rotational constants (GHz): 1.103, 0.585, 0.502